# Computed conformers of C=CC/C(=N/C)c1ccc(C(F)(F)F)cc1 (gas phase, atoms numbered as in the SMILES, hydrogens last, ±0.004 eV)

{"conformer": "1", "shape": "C1-C2-C3-C4 111°; C2-C3-C4-N5 108°; C3-C4-C7-C8 113°; C9-C10-C11-F12 94°", "energy_above_the_lowest_ev": 0.000}
{"conformer": "2", "shape": "C1-C2-C3-C4 112°; C2-C3-C4-N5 105°; C3-C4-C7-C8 -68°; C9-C10-C11-F12 -31°", "energy_above_the_lowest_ev": 0.001}
{"conformer": "3", "shape": "C1-C2-C3-C4 113°; C2-C3-C4-N5 105°; C3-C4-C7-C8 -72°; C9-C10-C11-F12 -134°", "energy_above_the_lowest_ev": 0.002}
{"conformer": "4", "shape": "C1-C2-C3-C4 115°; C2-C3-C4-N5 -117°; C3-C4-C7-C8 67°; C9-C10-C11-F12 165°", "energy_above_the_lowest_ev": 0.014}
{"conformer": "5", "shape": "C1-C2-C3-C4 121°; C2-C3-C4-N5 94°; C3-C4-C7-C8 64°; C9-C10-C11-F12 -142°", "energy_above_the_lowest_ev": 0.014}